A distorted molecule: calculated positions (Å) and forces (eV/Å, ±0.009); atoms in the order of the SMILES, hydrogens last

C/N=C(/CC(N)=O)C(C)C

Energy above the relaxed shape: 6.98 eV

24
positions, forces
C -0.53 -1.63 1.98 -4.90 -6.17 -4.75
N 0.35 -1.43 0.84 -0.74 -7.52 2.78
C 0.26 -0.41 0.24 2.17 5.57 -3.89
C 1.17 -0.35 -1.03 -4.19 4.09 1.42
C 0.25 -0.85 -2.20 5.58 0.39 5.06
N 0.09 -2.14 -2.00 -5.05 3.69 -19.86
O 0.33 -0.11 -3.10 -2.40 1.46 -5.09
C -0.35 0.84 0.74 -0.36 4.16 0.38
C -1.11 1.72 -0.30 2.06 -8.09 -2.54
C 0.80 1.81 1.22 -0.93 2.39 -1.75
H -1.65 -1.23 1.65 2.65 -1.36 1.34
H -0.10 -1.03 2.56 2.30 4.06 6.00
H -0.55 -2.87 2.36 0.04 3.98 -1.10
H 1.97 -0.97 -0.90 2.07 -1.28 0.27
H 1.39 0.77 -1.22 0.12 -2.21 -0.10
H -0.66 -2.55 -2.93 3.04 0.89 4.06
H 0.10 -2.49 -1.26 -0.26 -6.51 14.02
H -0.98 0.78 1.62 -0.21 -0.76 -0.01
H -0.47 1.87 -1.15 0.61 0.32 -0.40
H -1.85 1.02 -0.74 -0.09 0.56 0.16
H -1.56 2.55 -0.14 -2.57 5.27 2.27
H 0.18 2.85 1.68 2.25 -3.03 -1.35
H 1.47 1.36 1.95 0.03 0.27 0.05
H 1.41 2.07 0.18 -1.24 -0.17 3.01

Bond to hydrogen, length, relaxed length, force on H away from its neighbour:
C1–H11 1.23 1.09 -3.20
C1–H12 0.94 1.10 7.36
C1–H13 1.30 1.08 -4.13
C4–H14 1.02 1.09 2.43
C4–H15 1.16 1.09 -2.10
N6–H16 1.26 1.01 -5.08
N6–H17 0.82 1.01 15.45
C8–H18 1.08 1.08 0.16
C9–H19 1.07 1.09 0.72
C9–H20 1.11 1.09 -0.36
C9–H21 0.96 1.09 6.15
C10–H22 1.30 1.09 -3.99
C10–H23 1.09 1.08 -0.06
C10–H24 1.23 1.09 -3.19